Calculated bonds broken and formed (isolated molecules, 298.15 K, bond dissociation enthalpies in kJ/mol, ±3 kJ/mol)

CC(=O)NCNC(=O)OCCc1ccccc1 + [H][H] (hydrogen) -> CC(=O)NCNC=O + OCCc1ccccc1 ((2-hydroxyethyl)benzene); broken C-O in CC(=O)NCNC(=O)OCCc1ccccc1 421.5, H-H in [H][H] (hydrogen) 435.4; formed C-H in CC(=O)NCNC=O 397.1, O-H in OCCc1ccccc1 ((2-hydroxyethyl)benzene) 443.0; ΔH 856.9 - 840.1 = 16.8 kJ/mol